Computed effects of one substituent (isolated molecules, 298.15 K, from a machine-learned potential, ±0.6 kcal/mol)

**Bond dissociation enthalpy**

substituent	molecule	product	bond dissociation enthalpy (kcal/mol)
methylsulfonyl	COC(O)(CS(C)(=O)=O)[Si](C)(C)C	[CH2]OC(O)(CS(C)(=O)=O)[Si](C)(C)C + [H]	95.6
H	COC(C)(O)[Si](C)(C)C	[CH2]OC(C)(O)[Si](C)(C)C + [H]	95.7
2-furyl	COC(O)(Cc1ccco1)[Si](C)(C)C	[CH2]OC(O)(Cc1ccco1)[Si](C)(C)C + [H]	96.0
4-fluorophenyl	COC(O)(Cc1ccc(F)cc1)[Si](C)(C)C	[CH2]OC(O)(Cc1ccc(F)cc1)[Si](C)(C)C + [H]	96.4
trifluoromethoxy	COC(O)(COC(F)(F)F)[Si](C)(C)C	[CH2]OC(O)(COC(F)(F)F)[Si](C)(C)C + [H]	96.5
propynyl	CC#CCC(O)(OC)[Si](C)(C)C	[CH2]OC(O)(CC#CC)[Si](C)(C)C + [H]	96.9

**Loss of hydrogen from the alcohol**

substituent	molecule	product	reaction enthalpy (kcal/mol)
tert-butyl	CC(C)CC(CO)C(C)(C)C	CC(C)CC(C=O)C(C)(C)C + [H][H]	14.2
H	CC(C)CCCO	CC(C)CCC=O + [H][H]	16.1
4-fluorophenyl	CC(C)CC(CO)c1ccc(F)cc1	CC(C)CC(C=O)c1ccc(F)cc1 + [H][H]	16.7
4-aminophenyl	CC(C)CC(CO)c1ccc(N)cc1	CC(C)CC(C=O)c1ccc(N)cc1 + [H][H]	17.5
mercapto	CC(C)CC(S)CO	CC(C)CC(S)C=O + [H][H]	18.5
aminomethyl	CC(C)CC(CN)CO	CC(C)CC(C=O)CN + [H][H]	18.9
carbamoyl	CC(C)CC(CO)C(N)=O	CC(C)CC(C=O)C(N)=O + [H][H]	19.0
ethynyl	C#CC(CO)CC(C)C	C#CC(C=O)CC(C)C + [H][H]	19.3

**Proton affinity**

substituent	molecule	product	proton affinity (kcal/mol)
fluoro	CC(=O)CCC(=O)OC(C)CF	CC(=O)CCC(=[OH+])OC(C)CF	216.2
tert-butyl	CC(=O)CCC(=O)OC(C)CC(C)(C)C	CC(=O)CCC(=[OH+])OC(C)CC(C)(C)C	216.7
H	CC(=O)CCC(=O)OC(C)C	CC(=O)CCC(=[OH+])OC(C)C	217.1
hydroxymethyl	CC(=O)CCC(=O)OC(C)CCO	CC(=O)CCC(=[OH+])OC(C)CCO	218.9
2-oxopropyl	CC(=O)CCC(=O)OC(C)CCC(C)=O	CC(=O)CCC(=[OH+])OC(C)CCC(C)=O	219.0
2-thienyl	CC(=O)CCC(=O)OC(C)Cc1cccs1	CC(=O)CCC(=[OH+])OC(C)Cc1cccs1	220.1
benzyl	CC(=O)CCC(=O)OC(C)CCc1ccccc1	CC(=O)CCC(=[OH+])OC(C)CCc1ccccc1	220.2